**Enthalpies of isomers (calculated, isolated molecules, 298.15 K)**

C7H14N2O3 (±0.5 kcal/mol)

| isomer | relative enthalpy (kcal/mol) |
| --- | --- |
| CN(C)[C@@H]1CCC[C@@H]([N+](=O)[O-])O1 | 74.3 |
| CC(=O)NCOC(=O)CN(C)C | 0.0 |

C8H16ClN (±0.5 kcal/mol)

| isomer | relative enthalpy (kcal/mol) |
| --- | --- |
| NC[C@H]1CC[C@H](CCl)CC1 | 0.0 |
| CC(C)(C)[C@@H]1CN[C@@H](Cl)C1 | 0.8 |
| CC(C)N1CCC(Cl)CC1 | 6.6 |
| CN(C)[C@@H]1CC[C@@H](CCl)C1 | 15.4 |
| CN(C)[C@H]1CC[C@H](Cl)CC1 | 9.9 |
| CC(C)(C)[C@@H]1CCN(Cl)C1 | 29.0 |

C10H9BrS (±0.2 kcal/mol)

| isomer | relative enthalpy (kcal/mol) |
| --- | --- |
| Br/C=C/C=C\C=C/c1cccs1 | 3.9 |
| Br/C=C/C=C/C=C\c1cccs1 | 2.9 |
| Br/C=C/C=C\C=C\c1cccs1 | 1.4 |
| Br/C=C/C=C/C=C/c1cccs1 | 0.0 |

C12H11F3OS (±0.3 kcal/mol)

| isomer | relative enthalpy (kcal/mol) |
| --- | --- |
| CS[C@@H](C=O)/C=C\c1ccc(C(F)(F)F)cc1 | 0.8 |
| CS[C@@H](C=O)/C=C/c1ccc(C(F)(F)F)cc1 | 0.0 |

C7H12N2O (±0.2 kcal/mol)

| isomer | relative enthalpy (kcal/mol) |
| --- | --- |
| CC(=O)/C=C\C=N\N(C)C | 0.9 |
| CC(=O)/C=C/C=N/N(C)C | 0.0 |
| CC(=O)/C=C\C=N/N(C)C | 8.2 |
| CC(=O)/C=C/C=N\N(C)C | 6.0 |

C10H18BrNO2S2 (±0.3 kcal/mol)

| isomer | relative enthalpy (kcal/mol) |
| --- | --- |
| C[C@@H]1CC[C@@H]2SCN[C@]2(Br)[C@@H](S(C)(=O)=O)C1 | 0.2 |
| C[C@@H]1CC[C@@H]2SCN[C@@]2(Br)[C@@H](S(C)(=O)=O)C1 | 3.3 |
| C[C@@H]1CC[C@@H]2SCN[C@@]2(Br)[C@H](S(C)(=O)=O)C1 | 0.0 |
| C[C@@H]1CC[C@@H]2SCN[C@]2(Br)[C@H](S(C)(=O)=O)C1 | 1.2 |

C11H13N9O2 (±0.9 kcal/mol)

| isomer | relative enthalpy (kcal/mol) |
| --- | --- |
| NN(Cc1nccnn1)C(=O)N[C@@H]1CCOc2nncnc21 | 0.0 |
| C[C@@](N)(Oc1ccnnc1)c1noc(CCn2cnnn2)n1 | 20.6 |

C15H23FN2O3S2 (±0.3 kcal/mol)

| isomer | relative enthalpy (kcal/mol) |
| --- | --- |
| C[C@@H]1CCC[C@@H]2C[C@@](F)(COc3ncns3)C[C@@H](S(C)(=O)=O)[C@H]21 | 0.0 |
| C[C@@H]1CCC[C@@H]2C[C@@](F)(COc3ncns3)C[C@@H](S(C)(=O)=O)[C@@H]21 | 5.3 |
| C[C@@H]1CCC[C@@H]2C[C@@](F)(COc3ncns3)C[C@H](S(C)(=O)=O)[C@@H]21 | 4.0 |
| C[C@@H]1CCC[C@@H]2C[C@](F)(COc3ncns3)C[C@@H](S(C)(=O)=O)[C@@H]21 | 4.9 |